Calculated conformers (isolated molecules, atoms numbered as in the SMILES, hydrogens last, ±0.4 kJ/mol)

O=C(Nc1ccccn1)[C@H]1CCCNc2cccnc21

{"conformer": "1", "shape": "O1-C2-N3-C4 -1°; C2-N3-C4-C5 10°; O1-C2-C10-C11 86°", "relative_energy_kj_per_mol": 0.00}
{"conformer": "2", "shape": "O1-C2-N3-C4 2°; C2-N3-C4-C5 -5°; O1-C2-C10-C11 68°; hydrogen bond N3-H···N19 1.84 Å", "relative_energy_kj_per_mol": 3.46}
{"conformer": "3", "shape": "O1-C2-N3-C4 -12°; C2-N3-C4-C5 11°; O1-C2-C10-C11 -18°", "relative_energy_kj_per_mol": 6.90}
{"conformer": "4", "shape": "O1-C2-N3-C4 -4°; C2-N3-C4-C5 7°; O1-C2-C10-C11 -3°; hydrogen bond N3-H···N19 2.08 Å", "relative_energy_kj_per_mol": 11.35}

CCC(=O)NC[N+](=O)[O-]

{"conformer": "1", "shape": "C1-C2-C3-O4 -11°; C2-C3-N5-C6 167°; C3-N5-C6-N7 -78°; N5-C6-N7-O8 -6°", "relative_energy_kj_per_mol": 0.00}
{"conformer": "2", "shape": "C1-C2-C3-O4 77°; C2-C3-N5-C6 165°; C3-N5-C6-N7 -78°; N5-C6-N7-O8 -4°", "relative_energy_kj_per_mol": 1.99}

C[C@H](CS)OC(=O)CF

{"conformer": "1", "shape": "C1-C2-C3-S4 176°; C2-C3-S4-H16 65°; C1-C2-O5-C6 -84°; C2-O5-C6-O7 2°; O5-C6-C8-F9 3°", "relative_energy_kj_per_mol": 0.00}
{"conformer": "2", "shape": "C1-C2-C3-S4 69°; C2-C3-S4-H16 72°; C1-C2-O5-C6 -157°; C2-O5-C6-O7 -1°; O5-C6-C8-F9 178°", "relative_energy_kj_per_mol": 1.51}
{"conformer": "3", "shape": "C1-C2-C3-S4 68°; C2-C3-S4-H16 -76°; C1-C2-O5-C6 -156°; C2-O5-C6-O7 0°; O5-C6-C8-F9 4°", "relative_energy_kj_per_mol": 3.34}
{"conformer": "4", "shape": "C1-C2-C3-S4 -57°; C2-C3-S4-H16 -58°; C1-C2-O5-C6 -154°; C2-O5-C6-O7 1°; O5-C6-C8-F9 7°", "relative_energy_kj_per_mol": 3.39}
{"conformer": "5", "shape": "C1-C2-C3-S4 69°; C2-C3-S4-H16 -74°; C1-C2-O5-C6 -82°; C2-O5-C6-O7 0°; O5-C6-C8-F9 179°", "relative_energy_kj_per_mol": 4.47}

O=C(NCNc1ccccc1)c1nnsn1

{"conformer": "1", "shape": "O1-C2-N3-C4 -7°; C2-N3-C4-N5 -65°; N3-C4-N5-C6 -58°; C4-N5-C6-C7 -35°; O1-C2-C12-N13 178°", "relative_energy_kj_per_mol": 0.00}
{"conformer": "2", "shape": "O1-C2-N3-C4 -7°; C2-N3-C4-N5 -66°; N3-C4-N5-C6 -59°; C4-N5-C6-C7 -29°; O1-C2-C12-N13 -4°", "relative_energy_kj_per_mol": 3.84}
{"conformer": "3", "shape": "O1-C2-N3-C4 -9°; C2-N3-C4-N5 -64°; N3-C4-N5-C6 -57°; C4-N5-C6-C7 -35°; O1-C2-C12-N13 -4°", "relative_energy_kj_per_mol": 4.00}
{"conformer": "4", "shape": "O1-C2-N3-C4 -5°; C2-N3-C4-N5 -122°; N3-C4-N5-C6 84°; C4-N5-C6-C7 170°; O1-C2-C12-N13 178°", "relative_energy_kj_per_mol": 6.40}